## Proton affinities of NC1(S)CCCC1, calculated (isolated molecules, 298.15 K, machine-learned potential, ±0.4 kcal/mol)

ion formed: atom; proton affinity (kcal/mol)
[NH3+]C1(S)CCCC1: N; 217.8